# Reaction thermochemistry, calculated (isolated molecules, 298.15 K, ±2 to 5 kJ/mol)

reaction: reaction enthalpy (kJ/mol) | Gibbs energy of reaction (kJ/mol)
- NC(=O)c1cc2ccccc2[nH]1 + C (methane) → Cc1cc2ccccc2[nH]1 + NC=O (formamide): 44.2 | 34.2
- NC(=O)c1cc2ccccc2[nH]1 + ClCl (chlorine) → NC(=O)c1cc2c(Cl)cccc2[nH]1 + Cl (hydrogen chloride): -126.6 | -126.8
- NC(=O)c1cc2ccccc2[nH]1 + O (water) → N (ammonia) + O=C(O)c1cc2ccccc2[nH]1: 11.4 | 13.8
- NC(=O)c1cc2ccccc2[nH]1 + O[N+](=O)[O-] (nitric acid) → NC(=O)c1cc2cc([N+](=O)[O-])ccc2[nH]1 + O (water): -133.0 | -128.6
- NCC1CCSC1 + OO (hydrogen peroxide) → NCC1CCS(=O)C1 + O (water): -215.6 | -209.7
- NCC1CCSC1 + C (methane) → CC1CCSC1 + CN (methylamine): 17.7 | 10.1
- NCC1CCSC1 + ClCl (chlorine) → NCC1CSCC1Cl + Cl (hydrogen chloride): -131.0 | -127.9
- NCC1CCSC1 + ClCl (chlorine) → NCC1CCSC1Cl + Cl (hydrogen chloride): -130.0 | -125.7
- OCC1CCC1c1ccc(Cl)cc1 → O=CC1CCC1c1ccc(Cl)cc1 + [H][H] (hydrogen): 73.9 | 36.8
- OCC1CCC1c1ccc(Cl)cc1 + O[N+](=O)[O-] (nitric acid) → O=[N+]([O-])c1cc(Cl)ccc1C1CCC1CO + O (water): -115.9 | -108.2
- OCC1CCC1c1ccc(Cl)cc1 + [H][H] (hydrogen) → CC(CO)C(C)c1ccc(Cl)cc1: -138.8 | -106.3
- OCC1CCC1c1ccc(Cl)cc1 + [H][H] (hydrogen) → CCC(CCO)c1ccc(Cl)cc1: -136.6 | -105.3
- C#CC1(C(N)=O)C(NS(=O)(=O)C2CC2)C1(Br)B(O)O[Si](C)(C)C + [H][H] (hydrogen) → C=CC1(C(N)=O)C(NS(=O)(=O)C2CC2)C1(Br)B(O)O[Si](C)(C)C: -166.3 | -129.4
- C#CC1(C(N)=O)C(NS(=O)(=O)C2CC2)C1(Br)B(O)O[Si](C)(C)C → C#CC1(C(N)=O)C(NS(=O)(=O)C2CC2)=C1B(O)O[Si](C)(C)C + Br (hydrogen bromide): 115.6 | 65.9
- C#CC1(C(N)=O)C(NS(=O)(=O)C2CC2)C1(Br)B(O)O[Si](C)(C)C + Cl (hydrogen chloride) → C#CC1(C(N)=O)C(NS(=O)(=O)C2CC2)C1(Cl)B(O)O[Si](C)(C)C + Br (hydrogen bromide): 6.0 | 7.1
- CC(=O)OCC(C)(C)C(C)(C)C + C (methane) → CC(C)(C)C(C)(C)C + COC(C)=O (methyl acetate): 19.8 | 14.3
- CC(=O)OCC(C)(C)C(C)(C)C + ClCl (chlorine) → CC(=O)OC(Cl)C(C)(C)C(C)(C)C + Cl (hydrogen chloride): -122.2 | -116.9
- CC(=O)OCC(C)(C)C(C)(C)C + C (methane) → CC (ethane) + CC(C)(C)C(C)(C)COC=O: 41.1 | 40.3
- CC(=O)OCC(C)(C)C(C)(C)C + O (water) → CC(=O)O (acetic acid) + CC(C)(C)C(C)(C)CO: 20.0 | 14.9
- CS(=O)(=O)OCc1ccc(F)cc1 + ClCl (chlorine) → CS(=O)(=O)OCc1ccc(F)c(Cl)c1 + Cl (hydrogen chloride): -104.4 | -104.9
- CS(=O)(=O)OCc1ccc(F)cc1 + ClCl (chlorine) → CS(=O)(=O)OC(Cl)c1ccc(F)cc1 + Cl (hydrogen chloride): -113.0 | -110.2
- CS(=O)(=O)OCc1ccc(F)cc1 + ClCl (chlorine) → CS(=O)(=O)OCc1ccc(F)cc1Cl + Cl (hydrogen chloride): -113.7 | -111.0
- CS(=O)(=O)OCc1ccc(F)cc1 + O[N+](=O)[O-] (nitric acid) → CS(=O)(=O)OCc1ccc(F)cc1[N+](=O)[O-] + O (water): -106.7 | -98.9